## Computed bond dissociation enthalpies (gas phase, 298.15 K, ±2 kJ/mol)

### CSC1CCCCOC1

bond: radicals formed | bond dissociation enthalpy (kJ/mol)
C-H: CSC1C[CH]CCOC1 + [H] | 412
C-H: CSC1CCC[CH]OC1 + [H] | 405
C-H: CSC1CC[CH]COC1 + [H] | 405
C-H: CSC1[CH]CCCOC1 + [H] | 404
C-H: CSC1[CH]OCCCC1 + [H] | 398
C-H: [CH2]SC1CCCCOC1 + [H] | 393
C-H: CS[C]1CCCCOC1 + [H] | 380
C-S: [CH3] + [S]C1CCCCOC1 | 310
C-S: C[S] + [CH]1CCCCOC1 | 293

### CCC1=CC(C(F)F)C1

C-F: CCC1=CC([CH]F)C1 + [F] | 507
C-H: CCC1=[C]C(C(F)F)C1 + [H] | 473
C-C: [CH2]C + FC(F)C1C=[C]C1 | 437
C-H: [CH2]CC1=CC(C(F)F)C1 + [H] | 428
C-H: CCC1=CC([C](F)F)C1 + [H] | 424
C-H: CCC1=C[C](C(F)F)C1 + [H] | 389
C-H: CCC1=CC(C(F)F)[CH]1 + [H] | 385
C-C: CCC1=C[CH]C1 + F[CH]F | 369
C-H: C[CH]C1=CC(C(F)F)C1 + [H] | 354
C-C: [CH3] + [CH2]C1=CC(C(F)F)C1 | 316